## Enthalpies of isomers, calculated (isolated molecules, 298.15 K)

### CH5BBrO2P (±0.013 eV)

isomer          ΔH relative to the lowest isomer listed (eV)
OB(O)C[P@@H]Br  0.000
OB(O)[P@@H]CBr  0.962

### C9H12O3 (±0.01 eV)

isomer                          ΔH relative to the lowest isomer listed (eV)
C#C[C@@H]1CCC[C@@H](OC(C)=O)O1  0.000
C#C[C@@H]1CCC[C@H](OC(C)=O)O1   0.005

### C3H5FO2S (±0.007 eV)

isomer                      ΔH relative to the lowest isomer listed (eV)
C[S@@](=O)[C@@H]1O[C@H]1F   0.000
C[S@@](=O)[C@H]1O[C@@H]1F   0.062
C[S@@](=O)[C@H]1O[C@H]1F    0.091
C[S@@](=O)[C@@H]1O[C@@H]1F  0.128

### C9H16OS (±0.02 eV)

isomer                           ΔH relative to the lowest isomer listed (eV)
CC(C)[C@@H]1C[C@H](S)CCC1=O      0.000
CC(C)[C@@H]1CCC(=O)[C@H](S)C1    0.044
CC[C@@H]1CCC(=O)[C@@H](SC)C1     0.077
CC[C@@H]1C[C@@H](SC)CCC1=O       0.100
C[C@@H]1COC[C@H]2SCC[C@@H]2C1    0.539
CCO[C@@]12C[C@@H](C)CS[C@@H]1C2  1.409

### C14H23BClN3O3S (±0.014 eV)

isomer                                                  ΔH relative to the lowest isomer listed (eV)
CN1c2nsnc2[C@@H](C[C@@H]2CCCC[C@@]2(CCO)B(O)O)[C@H]1Cl  0.000
CN1c2nsnc2[C@@H](C[C@@H]2CCCC[C@]2(CCO)B(O)O)[C@H]1Cl   0.014
CN1c2nsnc2[C@@H](C[C@H]2CCCC[C@@]2(CCO)B(O)O)[C@@H]1Cl  0.137
CN1c2nsnc2[C@@H](C[C@H]2CCCC[C@@]2(CCO)B(O)O)[C@H]1Cl   0.162

### C5H11BrSi (±0.014 eV)

isomer                  ΔH relative to the lowest isomer listed (eV)
C[Si](C)(C)/C=C\Br      0.000
C=CC[C@@H](Br)C[SiH3]   1.227
[SiH3]C[C@@H](Br)C1CC1  1.447
[SiH3][C@@H](Br)CC1CC1  1.573

### C4H6BrN3O (±0.018 eV)

isomer                            ΔH relative to the lowest isomer listed (eV)
N#CCNC(=O)NCBr                    0.000
N#C[C@@](N)(CBr)C(N)=O            0.003
N#CCNC(=O)[C@@H](N)Br             0.261
N#C[C@@H](N)C(=O)NCBr             0.288
C[C@@H](CBr)C(=O)N=[N+]=[N-]      1.517
BrCCOc1c[nH]nn1                   1.721
NC(N)c1cc(Br)no1                  1.874
[N-]=[N+]=N[C@@H]1C[C@@H](Br)CO1  2.225

### C12H11ClO2 (±0.011 eV)

isomer                                ΔH relative to the lowest isomer listed (eV)
O=C[C@@H]1CC[C@H](c2ccc(Cl)cc2)C1=O   0.000
O=C[C@@H]1CC[C@@H](c2ccc(Cl)cc2)C1=O  0.032